Calculated proton affinities of C#CCC(=O)N(C)CC (gas phase, 298.15 K, from a machine-learned potential, ±0.5 kcal/mol)

ion formed	atom	proton affinity (kcal/mol)
C#CCC(=[OH+])N(C)CC	O	221.0